Reaction enthalpies from bond strengths, calculated (gas phase, 298.15 K, bond dissociation enthalpies in kJ/mol, machine-learned potential, ±2 kJ/mol):

C=C(Br)C1CO1 + Br → C=C(Br)Br + C1CO1: ΔH 60.7 kJ/mol
  broken: C-C in C=C(Br)C1CO1 443.1, Br-H in Br 364.7
  formed: C-Br in C=C(Br)Br 312.3, C-H in C1CO1 434.8

NC(=O)C(Cl)CO + BrBr → OCBr + NC(=O)C(Cl)Br: ΔH 10.9 kJ/mol
  broken: C-C in NC(=O)C(Cl)CO 345.5, Br-Br in BrBr 192.5
  formed: C-Br in OCBr 287.5, C-Br in NC(=O)C(Cl)Br 239.6

O=[N+]([O-])Cc1cccs1 + CCl → C + O=[N+]([O-])Cc1ccc(Cl)s1: ΔH -3.6 kJ/mol
  broken: H-C in O=[N+]([O-])Cc1cccs1 493.1, C-Cl in CCl 349.7
  formed: H-C in C 438.0, C-Cl in O=[N+]([O-])Cc1ccc(Cl)s1 408.4

C=CCC(Br)=NC + Br → C=CCBr + CN=CBr: ΔH 40.7 kJ/mol
  broken: C-C in C=CCC(Br)=NC 320.2, Br-H in Br 364.7
  formed: C-Br in C=CCBr 234.9, C-H in CN=CBr 409.3